Vibrations, computed (gas phase, harmonic)

**N[C@H]1CCCC[C@@]1(Cl)C(F)(F)C=O, C8H12ClF2NO**

Frequencies (harmonic, cm-1): 80, 94, 147, 172, 189, 216, 232, 253, 277, 293, 307, 354, 367, 380, 416, 445, 486, 498, 545, 612, 669, 676, 802, 830, 862, 878, 900, 925, 944, 961, 1029, 1035, 1074, 1077, 1115, 1151, 1168, 1179, 1208, 1222, 1234, 1265, 1300, 1312, 1351, 1372, 1390, 1392, 1399, 1400, 1426, 1486, 1490, 1498, 1510, 1656, 1790, 3016, 3019, 3045, 3051, 3058, 3084, 3091, 3094, 3099, 3116, 3504, 3593
Zero-point energy: 527 kJ/mol
Entropy at 298.15 K (vibrations below 60 cm^-1 counted as 60): 451.9 J/(mol K)
Rotational constants (GHz): 0.967, 0.667, 0.567

**COC(=O)[C@]1(OC)CC[C@](F)(CO[C@H]2CCCCCSC2)[C@H]1Br, C16H26BrFO4S**

Frequencies (harmonic, cm-1): 12, 22, 36, 41, 50, 72, 97, 102, 110, 134, 144, 146, 155, 169, 171, 192, 206, 219, 222, 234, 249, 257, 275, 302, 319, 341, 345, 349, 366, 390, 407, 446, 469, 479, 496, 523, 544, 583, 635, 662, 712, 735, 769, 777, 788, 814, 816, 844, 851, 867, 878, 888, 913, 926, 946, 972, 999, 1004, 1017, 1049, 1060, 1063, 1072, 1085, 1092, 1114, 1118, 1132, 1140, 1155, 1163, 1184, 1185, 1186, 1203, 1216, 1222, 1226, 1233, 1235, 1250, 1258, 1268, 1274, 1285, 1299, 1303, 1324, 1326, 1335, 1357, 1362, 1372, 1379, 1381, 1389, 1399, 1410, 1429, 1465, 1475, 1478, 1482, 1483, 1490, 1493, 1496, 1496, 1506, 1507, 1508, 1515, 1520, 1523, 1807, 3015, 3016, 3020, 3022, 3028, 3034, 3052, 3055, 3061, 3065, 3065, 3067, 3071, 3075, 3078, 3080, 3094, 3103, 3104, 3116, 3128, 3133, 3142, 3148, 3153, 3178
Zero-point energy: 1085 kJ/mol
Entropy at 298.15 K (vibrations below 60 cm^-1 counted as 60): 696.7 J/(mol K)
Rotational constants (GHz): 0.321, 0.123, 0.116

**COC(=O)[C@]1(OC)CC[C@@](F)(CO[C@H]2CCCCCSC2)[C@H]1Br, C16H26BrFO4S**

Frequencies (harmonic, cm-1): 12, 18, 33, 44, 48, 64, 83, 109, 115, 127, 143, 148, 156, 159, 170, 184, 192, 207, 230, 236, 263, 275, 293, 310, 317, 324, 348, 364, 390, 398, 412, 436, 443, 445, 463, 506, 588, 633, 646, 665, 718, 732, 748, 769, 774, 788, 810, 839, 840, 856, 869, 899, 935, 949, 957, 966, 988, 1001, 1005, 1047, 1055, 1065, 1073, 1096, 1103, 1114, 1117, 1137, 1142, 1149, 1171, 1181, 1182, 1186, 1207, 1209, 1222, 1227, 1228, 1230, 1257, 1268, 1277, 1279, 1281, 1288, 1312, 1329, 1331, 1332, 1355, 1358, 1365, 1372, 1388, 1402, 1409, 1418, 1440, 1462, 1471, 1478, 1479, 1479, 1480, 1490, 1496, 1497, 1499, 1505, 1508, 1511, 1518, 1519, 1807, 2980, 3015, 3023, 3025, 3028, 3035, 3040, 3051, 3060, 3068, 3069, 3071, 3075, 3080, 3082, 3087, 3093, 3098, 3106, 3118, 3129, 3141, 3148, 3151, 3152, 3184
Zero-point energy: 1085 kJ/mol
Entropy at 298.15 K (vibrations below 60 cm^-1 counted as 60): 700.0 J/(mol K)
Rotational constants (GHz): 0.393, 0.093, 0.089

**N#CCNS(=O)(=O)CCN, C4H9N3O2S**

Frequencies (harmonic, cm-1): 57, 89, 107, 160, 222, 230, 240, 287, 347, 352, 354, 415, 466, 499, 552, 610, 669, 772, 817, 864, 905, 914, 972, 1019, 1031, 1095, 1131, 1137, 1194, 1269, 1285, 1318, 1360, 1368, 1402, 1435, 1456, 1476, 1513, 1517, 1662, 2287, 3020, 3071, 3090, 3108, 3132, 3144, 3429, 3493, 3587
Zero-point energy: 394 kJ/mol
Entropy at 298.15 K (vibrations below 60 cm^-1 counted as 60): 421.9 J/(mol K)
Rotational constants (GHz): 1.483, 1.136, 0.814